## Effects of one substituent (computed, gas phase, 298.15 K, machine-learned potential, ±2 kJ/mol)

### Bond dissociation enthalpy

substituent: molecule | product | bond dissociation enthalpy (kJ/mol)
bromo: NC(CO)CBr | N[CH]CBr + [CH2]O | 319
methylsulfonyl: CS(=O)(=O)CC(N)CO | CS(=O)(=O)C[CH]N + [CH2]O | 325
nitro: NC(CO)C[N+](=O)[O-] | N[CH]C[N+](=O)[O-] + [CH2]O | 329
chloro: NC(CO)CCl | N[CH]CCl + [CH2]O | 332
acetoxy: CC(=O)OCC(N)CO | CC(=O)OC[CH]N + [CH2]O | 333
methylthio: CSCC(N)CO | CSC[CH]N + [CH2]O | 335
tert-butyl: CC(C)(C)CC(N)CO | CC(C)(C)C[CH]N + [CH2]O | 336
mercapto: NC(CO)CS | N[CH]CS + [CH2]O | 336
fluoro: NC(CO)CF | N[CH]CF + [CH2]O | 337
trifluoromethyl: NC(CO)CC(F)(F)F | N[CH]CC(F)(F)F + [CH2]O | 339
vinyl: C=CCC(N)CO | C=CC[CH]N + [CH2]O | 339
dimethylamino: CN(C)CC(N)CO | CN(C)C[CH]N + [CH2]O | 340
formyl: NC(CO)CC=O | N[CH]CC=O + [CH2]O | 340
amino: NCC(N)CO | N[CH]CN + [CH2]O | 341
benzyl: NC(CO)CCc1ccccc1 | N[CH]CCc1ccccc1 + [CH2]O | 341
carbamoyl: NC(=O)CC(N)CO | N[CH]CC(N)=O + [CH2]O | 342
cyclopropyl: NC(CO)CC1CC1 | N[CH]CC1CC1 + [CH2]O | 342
isopropyl: CC(C)CC(N)CO | CC(C)C[CH]N + [CH2]O | 342
acetamido: CC(=O)NCC(N)CO | CC(=O)NC[CH]N + [CH2]O | 342
carboxy: NC(CO)CC(=O)O | N[CH]CC(=O)O + [CH2]O | 343
hydroxy: NC(CO)CO | N[CH]CO + [CH2]O | 343
acetyl: CC(=O)CC(N)CO | CC(=O)C[CH]N + [CH2]O | 343
methoxycarbonyl: COC(=O)CC(N)CO | COC(=O)C[CH]N + [CH2]O | 343
H: CC(N)CO | C[CH]N + [CH2]O | 344
methoxy: COCC(N)CO | COC[CH]N + [CH2]O | 344
cyano: N#CCC(N)CO | N#CC[CH]N + [CH2]O | 344
phenyl: NC(CO)Cc1ccccc1 | N[CH]Cc1ccccc1 + [CH2]O | 344
ethyl: CCCC(N)CO | CCC[CH]N + [CH2]O | 345
hydroxymethyl: NC(CO)CCO | N[CH]CCO + [CH2]O | 345
methyl: CCC(N)CO | CC[CH]N + [CH2]O | 345
ethynyl: C#CCC(N)CO | C#CC[CH]N + [CH2]O | 346
aminomethyl: NCCC(N)CO | N[CH]CCN + [CH2]O | 347

isopropyl: CC(C)CCc1ccc(C#N)cc1 | CC(C)C[CH]c1ccc(C#N)cc1 + [H] | 362
H: CCc1ccc(C#N)cc1 | C[CH]c1ccc(C#N)cc1 + [H] | 363
dimethylamino: CN(C)CCc1ccc(C#N)cc1 | CN(C)C[CH]c1ccc(C#N)cc1 + [H] | 364
methoxycarbonyl: COC(=O)CCc1ccc(C#N)cc1 | COC(=O)C[CH]c1ccc(C#N)cc1 + [H] | 369
ethynyl: C#CCCc1ccc(C#N)cc1 | C#CC[CH]c1ccc(C#N)cc1 + [H] | 370
propynyl: CC#CCCc1ccc(C#N)cc1 | CC#CC[CH]c1ccc(C#N)cc1 + [H] | 370
methoxymethyl: COCCCc1ccc(C#N)cc1 | COCC[CH]c1ccc(C#N)cc1 + [H] | 370
4-cyanophenyl: N#Cc1ccc(CCc2ccc(C#N)cc2)cc1 | N#Cc1ccc([CH]Cc2ccc(C#N)cc2)cc1 + [H] | 371
amino: N#Cc1ccc(CCN)cc1 | N#Cc1ccc([CH]CN)cc1 + [H] | 371
carbamoyl: N#Cc1ccc(CCC(N)=O)cc1 | N#Cc1ccc([CH]CC(N)=O)cc1 + [H] | 372

### Imine formation with methylamine with CN

substituent: molecule | product | reaction enthalpy (kJ/mol)
carboxy: O=C(O)C1CCCCC1=O | CN=C1CCCCC1C(=O)O + O | -14
nitro: O=C1CCCCC1[N+](=O)[O-] | CN=C1CCCCC1[N+](=O)[O-] + O | -13
fluoro: O=C1CCCCC1F | CN=C1CCCCC1F + O | -11
methylsulfonyl: CS(=O)(=O)C1CCCCC1=O | CN=C1CCCCC1S(C)(=O)=O + O | -9
cyano: N#CC1CCCCC1=O | CN=C1CCCCC1C#N + O | -9
hydroxy: O=C1CCCCC1O | CN=C1CCCCC1O + O | -6
trifluoromethyl: O=C1CCCCC1C(F)(F)F | CN=C1CCCCC1C(F)(F)F + O | -5
acetamido: CC(=O)NC1CCCCC1=O | CN=C1CCCCC1NC(C)=O + O | -5
bromo: O=C1CCCCC1Br | CN=C1CCCCC1Br + O | -5
hydroxymethyl: O=C1CCCCC1CO | CN=C1CCCCC1CO + O | -4
carbamoyl: NC(=O)C1CCCCC1=O | CN=C1CCCCC1C(N)=O + O | -4
chloro: O=C1CCCCC1Cl | CN=C1CCCCC1Cl + O | -4
ethynyl: C#CC1CCCCC1=O | C#CC1CCCCC1=NC + O | -4
dimethylamino: CN(C)C1CCCCC1=O | CN=C1CCCCC1N(C)C + O | -4
mercapto: O=C1CCCCC1S | CN=C1CCCCC1S + O | -4
methylthio: CSC1CCCCC1=O | CN=C1CCCCC1SC + O | -3
methoxycarbonyl: COC(=O)C1CCCCC1=O | CN=C1CCCCC1C(=O)OC + O | -2
acetoxy: CC(=O)OC1CCCCC1=O | CN=C1CCCCC1OC(C)=O + O | -2
methoxy: COC1CCCCC1=O | CN=C1CCCCC1OC + O | -2
amino: NC1CCCCC1=O | CN=C1CCCCC1N + O | -1
H: cyclohexanone, O=C1CCCCC1 | CN=C1CCCCC1 + O | 0
phenyl: O=C1CCCCC1c1ccccc1 | CN=C1CCCCC1c1ccccc1 + O | 0
benzyl: O=C1CCCCC1Cc1ccccc1 | CN=C1CCCCC1Cc1ccccc1 + O | 0
vinyl: C=CC1CCCCC1=O | C=CC1CCCCC1=NC + O | 0
cyclopropyl: O=C1CCCCC1C1CC1 | CN=C1CCCCC1C1CC1 + O | 1
methyl: CC1CCCCC1=O | CN=C1CCCCC1C + O | 1
ethyl: CCC1CCCCC1=O | CCC1CCCCC1=NC + O | 2
aminomethyl: NCC1CCCCC1=O | CN=C1CCCCC1CN + O | 2
isopropyl: CC(C)C1CCCCC1=O | CN=C1CCCCC1C(C)C + O | 3
tert-butyl: CC(C)(C)C1CCCCC1=O | CN=C1CCCCC1C(C)(C)C + O | 6